# Computed enthalpies of homolysis of NCC1CCC1c1ccc([N+](=O)[O-])cc1 (isolated molecules, 298.15 K, some bonds left out, ±0.6 kcal/mol)

bond: radicals formed, enthalpy of homolysis (kcal/mol)
C-H: NCC1CCC1c1c[c]c([N+](=O)[O-])cc1 + hydrogen atom ([H]), 114.8
C-H: NCC1CCC1c1[c]cc([N+](=O)[O-])cc1 + hydrogen atom ([H]), 112.6
C-C: NCC1[CH]CC1 + O=[N+]([O-])c1cc[c]cc1, 105.9
C-H: NCC1[CH]CC1c1ccc([N+](=O)[O-])cc1 + hydrogen atom ([H]), 100.7
C-H: NCC1C[CH]C1c1ccc([N+](=O)[O-])cc1 + hydrogen atom ([H]), 100.6
C-H: NC[C]1CCC1c1ccc([N+](=O)[O-])cc1 + hydrogen atom ([H]), 99.4
N-H: [NH]CC1CCC1c1ccc([N+](=O)[O-])cc1 + hydrogen atom ([H]), 99.4
C-H: N[CH]C1CCC1c1ccc([N+](=O)[O-])cc1 + hydrogen atom ([H]), 91.7
C-H: NCC1CC[C]1c1ccc([N+](=O)[O-])cc1 + hydrogen atom ([H]), 85.2
C-N: amino radical ([NH2]) + [CH2]C1CCC1c1ccc([N+](=O)[O-])cc1, 84.8
C-C: [CH2]N + O=[N+]([O-])c1ccc(C2[CH]CC2)cc1, 84.1